Geometry and vibrations, calculated (gas phase, Å, at the energy minimum):

**C#C[C@H](c1ccccc1)P(C)C, C11H13P**

Harmonic vibrations (cm^-1): 40, 55, 89, 131, 141, 181, 208, 214, 232, 277, 294, 322, 410, 428, 467, 504, 622, 626, 631, 653, 671, 708, 710, 730, 772, 830, 839, 858, 887, 908, 932, 973, 988, 1005, 1010, 1021, 1052, 1103, 1154, 1173, 1201, 1211, 1292, 1313, 1327, 1337, 1364, 1462, 1470, 1474, 1482, 1486, 1531, 1632, 1651, 2161, 3028, 3030, 3043, 3118, 3122, 3124, 3131, 3173, 3181, 3190, 3198, 3208, 3461
Zero-point energy: 533.9 kJ/mol
Entropy at 298.15 K (vibrations below 60 cm^-1 counted as 60): 466.5 J/(mol K)
Rotational constants (GHz): 1.459, 0.558, 0.492

25
C#C[C@H](c1ccccc1)P(C)C
C 2.2557 2.0509 -0.2824
C 1.6634 1.0048 -0.3898
C 0.9577 -0.2652 -0.4500
C -0.4688 -0.1519 -0.9427
C -1.1850 1.0392 -0.8577
C -2.5151 1.0909 -1.2644
C -3.1412 -0.0448 -1.7627
C -2.4292 -1.2370 -1.8533
C -1.1041 -1.2900 -1.4419
P 0.9272 -1.1647 1.2072
C 0.1996 0.1442 2.2633
C 2.6859 -1.0093 1.7030
H 2.7767 2.9740 -0.2235
H 1.5047 -0.9367 -1.1167
H -0.6968 1.9276 -0.4812
H -3.0588 2.0225 -1.1934
H -4.1733 -0.0023 -2.0799
H -2.9058 -2.1255 -2.2432
H -0.5568 -2.2220 -1.5005
H 0.2622 -0.1852 3.3003
H 0.7234 1.0950 2.1569
H -0.8514 0.2780 2.0122
H 2.7852 -1.3875 2.7203
H 3.0373 0.0215 1.6653
H 3.3071 -1.6266 1.0547

**C#CC[C@H](C(=C)C)c1ccccc1, C13H14**

Harmonic vibrations (cm^-1): 37, 55, 66, 110, 123, 171, 180, 235, 281, 333, 353, 368, 411, 446, 493, 514, 569, 609, 627, 640, 651, 711, 718, 766, 799, 859, 892, 914, 930, 965, 973, 988, 989, 1005, 1019, 1026, 1051, 1069, 1090, 1102, 1172, 1199, 1212, 1218, 1253, 1304, 1316, 1344, 1371, 1382, 1414, 1452, 1484, 1487, 1488, 1503, 1531, 1633, 1651, 1701, 2177, 3023, 3031, 3045, 3091, 3094, 3130, 3153, 3169, 3174, 3185, 3195, 3206, 3238, 3466
Zero-point energy: 595.9 kJ/mol
Entropy at 298.15 K (vibrations below 60 cm^-1 counted as 60): 467.7 J/(mol K)
Rotational constants (GHz): 0.944, 0.719, 0.498

27
C#CC[C@H](C(=C)C)c1ccccc1
C -3.4401 0.9651 1.0389
C -2.7580 0.4499 0.1890
C -1.9091 -0.1431 -0.8406
C -0.4786 0.4196 -0.8020
C 0.3766 -0.0391 -1.9615
C 0.0123 -0.9955 -2.8187
C 1.6995 0.6598 -2.0807
C 0.1847 0.1010 0.5242
C 0.2775 1.0672 1.5224
C 0.8552 0.7657 2.7519
C 1.3478 -0.5106 2.9957
C 1.2593 -1.4828 2.0040
C 0.6818 -1.1779 0.7774
H -4.0443 1.4094 1.7897
H -2.3481 0.0513 -1.8202
H -1.8811 -1.2255 -0.7036
H -0.5570 1.5094 -0.8687
H -0.9356 -1.5085 -2.7506
H 0.6697 -1.2874 -3.6260
H 2.2885 0.5290 -1.1721
H 2.2705 0.2793 -2.9245
H 1.5540 1.7333 -2.2160
H -0.1129 2.0596 1.3377
H 0.9185 1.5269 3.5168
H 1.7990 -0.7463 3.9491
H 1.6435 -2.4769 2.1852
H 0.6264 -1.9330 0.0031